Isomers of C20H12 made of 5 fused benzene rings (±1.3 kJ/mol), calculated:

| SMILES | pairs of crowded hydrogens | thickness (Å) | energy above the best (kJ/mol) |
| --- | --- | --- | --- |
| c1ccc2c(c1)cc1ccc3cccc4ccc2c1c34 | 1 | 0.0 | 12 |
| c1ccc2c(c1)c1cccc3ccc4cccc2c4c31 | 2 | 0.0 | 0 |
| c1cc2cccc3c4cccc5cccc(c(c1)c23)c54 | 2 | 0.0 | 30 |

* * *

Isomers of C26H16 made of 6 fused benzene rings (±0.3 kcal/mol):

SMILES: c1ccc2c(c1)ccc1c3ccc4ccccc4c3c3ccccc3c21, c1ccc2c(c1)ccc1c2ccc2ccc3c4ccccc4ccc3c21, c1ccc2c(c1)ccc1ccc3c(ccc4ccc5ccccc5c43)c12, c1ccc2c(c1)ccc1c2ccc2c3ccccc3c3ccccc3c12
pairs of crowded hydrogens: 3, 3, 2, 4
thickness (Å): 2.8, 1.9, 2.6, 2.2
energy above the best (kcal/mol): 10.5, 5.9, 10.2, 5.6

* * *

SMILES                                      pairs of crowded hydrogens  thickness (Å)  energy above the best (kcal/mol)
c1ccc2c(c1)ccc1cc3ccc4ccc5ccccc5c4c3cc12    3                           2.2            6.4
c1ccc2cc3c(ccc4ccc5c6ccccc6ccc5c43)cc2c1    2                           2.0            8.7
c1ccc2cc3c(cc2c1)c1ccccc1c1ccc2ccccc2c13    3                           2.2            8.2
c1ccc2c(c1)ccc1cc3cc4c(ccc5ccccc54)cc3cc12  2                           0.0            5.2
c1ccc2c(c1)c1ccccc1c1c3ccccc3c3ccccc3c21    4                           3.3            9.6
c1ccc2cc3c(ccc4c3ccc3c5ccccc5ccc34)cc2c1    3                           0.0            3.4
c1ccc2cc3c(ccc4cc5c(ccc6ccccc65)cc43)cc2c1  2                           0.0            3.1
c1ccc2c(c1)ccc1cc3c(ccc4c5ccccc5ccc34)cc12  3                           0.0            1.2
c1ccc2c(c1)ccc1c2ccc2c3ccc4ccccc4c3ccc12    4                           0.0            0.0
c1ccc2cc3cc4c5ccccc5c5ccccc5c4cc3cc2c1      3                           0.0            7.3
c1ccc2cc3cc4c(ccc5c6ccccc6ccc45)cc3cc2c1    2                           0.0            9.3
c1ccc2cc3cc4cc5c(ccc6ccccc65)cc4cc3cc2c1    1                           0.0            14.7

* * *

Isomers of C28H16 made of 7 fused benzene rings (machine-learned potential, ±0.013 eV):

SMILES                                          pairs of crowded hydrogens  thickness (Å)  energy above the best (eV)
c1ccc2c(c1)cc1c3cccc4cccc(c43)c3c4ccccc4cc2c13  3                           2.2            0.63
c1ccc2c(c1)ccc1c2ccc2cc3ccc4cccc5ccc(c21)c3c45  2                           1.8            0.33
c1ccc2c(c1)cc1c3c4ccccc4ccc3c3cccc4ccc2c1c43    3                           2.0            0.33
c1ccc2cc3c(cc2c1)cc1ccc2cc4ccccc4c4ccc3c1c24    2                           0.0            0.30

* * *

Isomers of C30H18 made of 7 fused benzene rings (±0.3 kcal/mol):

SMILES                                            pairs of crowded hydrogens  thickness (Å)  energy above the best (kcal/mol)
c1ccc2c(c1)ccc1cc3ccc4c5ccccc5c5ccccc5c4c3cc12    5                           3.0            7.3
c1ccc2c(c1)ccc1ccc3cc4c(ccc5ccc6ccccc6c54)cc3c12  2                           1.5            14.0
c1ccc2c(c1)ccc1cc3cc4c(ccc5ccc6ccccc6c54)cc3cc12  2                           1.9            11.9
c1ccc2cc3cc4cc5cc6c(ccc7ccccc76)cc5cc4cc3cc2c1    1                           0.0            22.1

* * *

Isomers of C30H18 made of 7 fused benzene rings (±1.3 kJ/mol):

SMILES                                            pairs of crowded hydrogens  thickness (Å)  energy above the best (kJ/mol)
c1ccc2c(c1)ccc1ccc3cc4c5ccccc5c5ccccc5c4cc3c12    5                           2.2            25
c1ccc2c(c1)ccc1cc3cc4c5ccccc5c5ccccc5c4cc3cc12    4                           0.0            20
c1ccc2cc3c(ccc4c3ccc3c5ccc6ccccc6c5ccc43)cc2c1    4                           0.0            16
c1ccc2cc3cc4c(ccc5c6ccccc6c6ccccc6c45)cc3cc2c1    3                           2.5            66
c1ccc2c(c1)ccc1cc3c(cc12)c1ccccc1c1c2ccccc2ccc31  4                           2.3            29
c1ccc2c(c1)ccc1c2ccc2ccc3c(ccc4ccc5ccccc5c43)c21  3                           2.8            45
c1ccc2c(c1)ccc1cc3c(ccc4c5ccccc5c5ccccc5c34)cc12  4                           2.2            31
c1ccc2cc3cc4c(ccc5cc6c(ccc7ccccc76)cc54)cc3cc2c1  2                           0.0            37
c1ccc2c(c1)ccc1ccc3c(ccc4c5ccccc5c5ccccc5c43)c12  4                           3.2            45
c1ccc2cc3c(ccc4c5ccc6ccccc6c5c5ccccc5c34)cc2c1    3                           3.4            61
c1ccc2c(c1)ccc1cc3ccc4ccc5c6ccccc6ccc5c4c3cc12    4                           2.4            28
c1ccc2cc3c(cc2c1)c1ccccc1c1cc2ccc4ccccc4c2cc31    4                           0.0            11